**Electron affinities of radicals, calculated (isolated molecules, 298.15 K, ±0.02 eV)**

| radical | anion | electron affinity (eV) |
| --- | --- | --- |
| [NH]C(CCN)CCO | [NH-]C(CCN)CCO | 1.775 |
| CC(=O)OC(CC[O])CP(C)C | CC(=O)OC(CC[O-])CP(C)C | 2.262 |
| NCCC(N)CC[O] | NCCC(N)CC[O-] | 2.287 |
| [CH2]C(=O)OC(CCO)CP(C)C | [CH2-]C(=O)OC(CCO)CP(C)C | 2.298 |
| O=C([C](O)c1cccc2onnc12)C1(C(F)F)CCC(CO)CN1 | O=C([C-](O)c1cccc2onnc12)C1(C(F)F)CCC(CO)CN1 | 2.337 |
| C=C[CH]C(=O)CCC(=O)OC(C)=O | C=C[CH-]C(=O)CCC(=O)OC(C)=O | 2.376 |
| [CH2]C(=O)OC(=O)CCC(=O)CC=C | C=CCC(=O)CCC(=O)OC([CH2-])=O | 2.504 |
| [CH2]C(=O)ON=Cc1ccnnc1CC(C)C | [CH2-]C(=O)ON=Cc1ccnnc1CC(C)C | 2.522 |
| C=CCC(=O)[CH]CC(=O)OC(C)=O | C=CCC(=O)[CH-]CC(=O)OC(C)=O | 2.591 |
| [CH2]C(=O)CC(=O)CC(=O)O | [CH2-]C(=O)CC(=O)CC(=O)O | 2.769 |
| [O]CC1CCC(C(=O)C(O)c2cccc3onnc23)(C(F)F)NC1 | O=C(C(O)c1cccc2onnc12)C1(C(F)F)CCC(C[O-])CN1 | 2.799 |
| C=CCC(=O)C[CH]C(=O)OC(C)=O | C=CCC(=O)C[CH-]C(=O)OC(C)=O | 2.828 |
| [O]C(C(=O)C1(C(F)F)CCC(CO)CN1)c1cccc2onnc12 | O=C(C([O-])c1cccc2onnc12)C1(C(F)F)CCC(CO)CN1 | 3.241 |
| CC(=O)CC(=O)[CH]C(=O)O | CC(=O)CC(=O)[CH-]C(=O)O | 3.527 |
| CC(=O)[CH]C(=O)CC(=O)O | CC(=O)[CH-]C(=O)CC(=O)O | 3.603 |
| [O]B(O)OCC(F)F | [O-]B(O)OCC(F)F | 3.701 |
| CC(=O)CC(=O)CC([O])=O | CC(=O)CC(=O)CC(=O)[O-] | 4.139 |